Computed enthalpies of isomers of C7H12F2N2Si (isolated molecules, 298.15 K, from a machine-learned potential, ±2 kJ/mol)

isomer: enthalpy above the lowest of these (kJ/mol)
C[Si](C)(C)c1nc[nH]c1C(F)F: 0.0
C[Si](C)(C)c1cc(C(F)F)n[nH]1: 39.8
C[Si](C)(C)c1cc(C(F)F)[nH]n1: 54.2